**Conformers, calculated (gas phase, atoms numbered as in the SMILES, hydrogens last, ±0.1 kcal/mol)**

C#C[C@@H]1CC[C@H](B(O)O)[C@@H](NO)[C@@H]1NN

conformer  shape                                                                                                                                                                                                                  ΔE (kcal/mol)
1          C5-C6-B7-O8 13°; C6-B7-O8-H23 178°; C6-B7-O9-H24 -175°; C6-C10-N11-O12 -163°; C10-N11-O12-H27 -129°; C2 on C3 equatorial; B7 on C6 axial; N11 on C10 axial; N14 on C13 axial; hydrogen bond N15-H···O9 2.24 Å          0.00
2          C5-C6-B7-O8 110°; C6-B7-O8-H23 5°; C6-B7-O9-H24 178°; C6-C10-N11-O12 -155°; C10-N11-O12-H27 114°; C2 on C3 axial; B7 on C6 equatorial; N11 on C10 equatorial; N14 on C13 equatorial; hydrogen bond N15-H···O12 2.09 Å  1.15
3          C5-C6-B7-O8 24°; C6-B7-O8-H23 153°; C6-B7-O9-H24 -13°; C6-C10-N11-O12 -67°; C10-N11-O12-H27 -127°; C2 on C3 equatorial; B7 on C6 axial; N11 on C10 axial; N14 on C13 axial; hydrogen bond N15-H···O9 2.02 Å            1.55
4          C5-C6-B7-O8 12°; C6-B7-O8-H23 177°; C6-B7-O9-H24 -168°; C6-C10-N11-O12 -62°; C10-N11-O12-H27 -120°; C2 on C3 equatorial; B7 on C6 axial; N11 on C10 axial; N14 on C13 axial                                            4.25

CN(C(=O)c1ccn(C)n1)c1cc[nH]c1

conformer  shape                                                     ΔE (kcal/mol)
1          C1-N2-C3-O4 -169°; N2-C3-C5-C6 -158°; C1-N2-C11-C12 -11°  0.00
2          C1-N2-C3-O4 -1°; N2-C3-C5-C6 -161°; C1-N2-C11-C12 -95°    1.25
3          C1-N2-C3-O4 -167°; N2-C3-C5-C6 -154°; C1-N2-C11-C12 176°  1.66

CCn1nnc(O)n1

conformer  shape                                ΔE (kcal/mol)
1          C1-C2-N3-N4 111°; N5-C6-O7-H14 0°    0.00
2          C1-C2-N3-N4 109°; N5-C6-O7-H14 180°  1.04

C=C[C@@H](NC(C)=O)S/C=C\C(=O)OC

conformer  shape                                                                                         ΔE (kcal/mol)
1          C1-C2-C3-N4 121°; C2-C3-N4-C5 -135°; C3-N4-C5-C6 -179°; C2-C3-S8-C9 173°; C3-S8-C9-C10 176°   0.00
2          C1-C2-C3-N4 -3°; C2-C3-N4-C5 -96°; C3-N4-C5-C6 -172°; C2-C3-S8-C9 -56°; C3-S8-C9-C10 -175°    1.04
3          C1-C2-C3-N4 -118°; C2-C3-N4-C5 -141°; C3-N4-C5-C6 -176°; C2-C3-S8-C9 73°; C3-S8-C9-C10 -178°  1.54
4          C1-C2-C3-N4 3°; C2-C3-N4-C5 -140°; C3-N4-C5-C6 -173°; C2-C3-S8-C9 -56°; C3-S8-C9-C10 -173°    2.27
5          C1-C2-C3-N4 5°; C2-C3-N4-C5 -160°; C3-N4-C5-C6 16°; C2-C3-S8-C9 -60°; C3-S8-C9-C10 -179°      2.87

CS(=O)(=O)[C@@H]1CCC[C@@H]([N+](=O)[O-])C1

conformer  shape                                                                        ΔE (kcal/mol)
1          C1-S2-C5-C6 -170°; C8-C9-N10-O11 129°; S2 on C5 equatorial; N10 on C9 axial  0.00
2          C1-S2-C5-C6 -66°; C8-C9-N10-O11 117°; S2 on C5 equatorial; N10 on C9 axial   0.54
3          C1-S2-C5-C6 -166°; C8-C9-N10-O11 61°; S2 on C5 axial; N10 on C9 equatorial   1.35
4          C1-S2-C5-C6 -65°; C8-C9-N10-O11 -100°; S2 on C5 axial; N10 on C9 equatorial  1.67
5          C1-S2-C5-C6 60°; C8-C9-N10-O11 120°; S2 on C5 equatorial; N10 on C9 axial    2.04

C=C(/C=C/COC)c1ccco1

conformer  shape                                                                     ΔE (kcal/mol)
1          C1-C2-C3-C4 -161°; C3-C4-C5-O6 123°; C4-C5-O6-C7 -70°; C1-C2-C8-C9 -154°  0.00
2          C1-C2-C3-C4 41°; C3-C4-C5-O6 1°; C4-C5-O6-C7 -179°; C1-C2-C8-C9 -174°     0.18
3          C1-C2-C3-C4 -41°; C3-C4-C5-O6 122°; C4-C5-O6-C7 -69°; C1-C2-C8-C9 173°    0.18
4          C1-C2-C3-C4 -160°; C3-C4-C5-O6 128°; C4-C5-O6-C7 176°; C1-C2-C8-C9 -153°  0.23
5          C1-C2-C3-C4 -41°; C3-C4-C5-O6 124°; C4-C5-O6-C7 176°; C1-C2-C8-C9 171°    0.56